Computed positions (Å), a relaxed molecule. Atoms in the order of the SMILES, hydrogens last

atom x y z
C1 -0.841 3.808 -1.180
S2 -2.622 3.772 -1.384
C3 -2.994 2.131 -0.959
C4 -2.146 1.156 -0.582
C5 -2.610 -0.174 -0.253
C6 -1.830 -1.206 0.142
C7 -0.394 -1.159 0.300
C8 0.285 -2.246 0.707
N9 1.664 -2.357 0.906
C10 2.615 -1.387 0.716
C11 4.032 -1.851 0.954
O12 2.350 -0.256 0.360
H13 -0.359 3.103 -1.853
H14 -0.565 3.590 -0.150
H15 -0.526 4.818 -1.430
H16 -4.056 1.928 -1.022
H17 -1.085 1.357 -0.519
H18 -3.678 -0.343 -0.330
H19 -2.315 -2.151 0.360
H20 0.146 -0.250 0.096
H21 -0.240 -3.168 0.921
H22 1.996 -3.254 1.210
H23 4.617 -1.007 1.307
H24 4.094 -2.665 1.673
H25 4.455 -2.189 0.009

SMILES: CS/C=C/C=C\C=C\NC(C)=O